Relaxed molecules: calculated positions (Å); atoms in the order of the SMILES, hydrogens last

O=P(O)(O)O[C@H](CO)CF

Positions:
O1 -2.073 1.336 0.581
P2 -1.837 0.085 -0.127
O3 -2.047 -1.201 0.777
O4 -2.764 -0.075 -1.380
O5 -0.421 -0.170 -0.749
C6 0.783 -0.290 0.048
C7 1.203 1.054 0.626
O8 0.462 1.409 1.766
C9 1.826 -0.895 -0.853
F10 2.211 0.009 -1.825
H11 -2.517 -0.984 1.587
H12 -2.515 -0.798 -1.963
H13 0.588 -0.986 0.867
H14 1.146 1.810 -0.159
H15 2.244 0.971 0.940
H16 -0.430 1.660 1.485
H17 2.706 -1.157 -0.267
H18 1.434 -1.779 -1.350

C=CC[C@H]1C[C@H]1Oc1ccccc1

Positions:
C1 2.310 -1.776 1.974
C2 1.303 -1.258 1.272
C3 0.272 -2.080 0.559
C4 0.325 -1.918 -0.943
C5 -0.873 -2.349 -1.759
C6 -0.539 -0.904 -1.643
O7 -1.445 -0.143 -0.897
C8 -0.998 1.062 -0.434
C9 -1.923 1.807 0.296
C10 -1.564 3.044 0.807
C11 -0.282 3.552 0.594
C12 0.630 2.804 -0.134
C13 0.284 1.557 -0.653
H14 2.431 -2.847 2.075
H15 3.034 -1.146 2.471
H16 1.208 -0.181 1.191
H17 -0.726 -1.798 0.902
H18 0.415 -3.133 0.809
H19 1.298 -2.085 -1.386
H20 -0.724 -2.836 -2.709
H21 -1.736 -2.675 -1.197
H22 -0.141 -0.392 -2.510
H23 -2.912 1.400 0.450
H24 -2.285 3.614 1.374
H25 -0.003 4.516 0.995
H26 1.628 3.185 -0.304
H27 1.013 0.980 -1.201

CP(C)CCOc1ccccc1

Positions:
C1 2.242 1.742 -0.322
P2 2.316 0.297 -1.452
C3 4.128 -0.007 -1.386
C4 1.798 -1.070 -0.318
C5 0.301 -1.262 -0.240
O6 -0.255 -0.092 0.341
C7 -1.604 -0.065 0.525
C8 -2.469 -1.086 0.143
C9 -3.836 -0.947 0.381
C10 -4.343 0.191 0.991
C11 -3.466 1.207 1.369
C12 -2.107 1.083 1.140
H13 1.204 1.992 -0.117
H14 2.755 1.541 0.620
H15 2.717 2.592 -0.812
H16 4.369 -0.930 -1.910
H17 4.488 -0.076 -0.358
H18 4.648 0.808 -1.885
H19 2.234 -1.987 -0.722
H20 2.211 -0.920 0.684
H21 0.051 -2.130 0.379
H22 -0.117 -1.414 -1.239
H23 -2.101 -1.979 -0.336
H24 -4.504 -1.741 0.079
H25 -5.403 0.289 1.170
H26 -3.846 2.100 1.845
H27 -1.415 1.862 1.428

Cc1ccc(CC(=O)OC(=O)CC=O)cc1

Positions:
C1 -0.039 3.104 1.908
C2 0.209 2.110 0.809
C3 1.244 1.181 0.904
C4 1.487 0.271 -0.120
C5 0.701 0.270 -1.270
C6 0.921 -0.745 -2.363
C7 -0.277 -1.637 -2.610
O8 -0.656 -2.007 -3.673
O9 -1.049 -1.937 -1.483
C10 -0.417 -2.257 -0.319
O11 0.665 -2.770 -0.281
C12 -1.266 -1.897 0.864
C13 -0.609 -2.252 2.174
O14 -1.221 -2.701 3.110
C15 -0.331 1.202 -1.371
C16 -0.574 2.107 -0.346
H17 0.209 2.684 2.881
H18 -1.081 3.418 1.925
H19 0.574 3.995 1.767
H20 1.863 1.162 1.792
H21 2.281 -0.456 -0.017
H22 1.764 -1.389 -2.119
H23 1.130 -0.268 -3.320
H24 -1.409 -0.811 0.829
H25 -2.248 -2.358 0.789
H26 0.472 -2.050 2.237
H27 -0.960 1.213 -2.254
H28 -1.384 2.817 -0.442

C=C[C@H](S/C=C/[C@@H]1CO1)c1cccs1

Positions:
C1 2.225 -1.661 -0.099
C2 1.423 -1.150 0.834
C3 -0.052 -0.980 0.647
S4 -0.499 0.802 0.584
C5 0.422 1.312 -0.811
C6 -0.034 2.222 -1.677
C7 0.798 2.753 -2.766
C8 0.575 4.097 -3.306
O9 0.132 2.948 -4.025
C10 -0.860 -1.597 1.743
C11 -1.812 -2.571 1.617
C12 -2.386 -2.948 2.862
C13 -1.859 -2.249 3.908
S14 -0.671 -1.130 3.390
H15 1.835 -1.996 -1.050
H16 3.287 -1.766 0.072
H17 1.825 -0.813 1.783
H18 -0.362 -1.431 -0.296
H19 1.424 0.907 -0.904
H20 -1.044 2.610 -1.598
H21 1.793 2.332 -2.856
H22 1.401 4.632 -3.757
H23 -0.217 4.704 -2.886
H24 -2.086 -3.000 0.665
H25 -3.152 -3.699 2.973
H26 -2.107 -2.325 4.953

O=C[C@H]1O[C@@H]1[C@@H]1CO1

Positions:
O1 1.419 -3.172 0.706
C2 1.055 -2.096 1.108
C3 0.145 -1.202 0.345
O4 -0.582 -0.266 1.152
C5 0.444 0.239 0.319
C6 0.017 1.069 -0.845
C7 -1.264 1.775 -0.827
O8 -1.084 0.576 -1.590
H9 1.384 -1.688 2.081
H10 -0.405 -1.632 -0.483
H11 1.321 0.597 0.849
H12 0.831 1.465 -1.441
H13 -1.898 1.659 0.040
H14 -1.382 2.676 -1.414